# Computed enthalpies of isomers (isolated molecules, 298.15 K, ±0.2 kcal/mol)

## C10H18P2

| isomer | relative enthalpy (kcal/mol) |
| --- | --- |
| CP(C)/C=C/C=C/C=C/P(C)C | 0.0 |
| CP(C)\C=C/C=C/C=C/P(C)C | 0.9 |
| CP(C)\C=C/C=C/C=C\P(C)C | 1.6 |
| CP(C)/C=C/C=C\C=C\P(C)C | 1.6 |

## C9H10F3N3O4S

| isomer | relative enthalpy (kcal/mol) |
| --- | --- |
| CO[C@H]1[C@H](C#N)S[C@]2([N+](=O)[O-])[C@@H](OC(F)(F)F)CN[C@H]12 | 0.0 |
| CO[C@H]1[C@@H](C#N)S[C@@]2([N+](=O)[O-])[C@H](OC(F)(F)F)CN[C@@H]12 | 0.4 |
| CO[C@H]1[C@@H](C#N)S[C@]2([N+](=O)[O-])[C@H](OC(F)(F)F)CN[C@@H]12 | 11.9 |
| CO[C@H]1[C@@H](C#N)S[C@@]2([N+](=O)[O-])[C@H](OC(F)(F)F)CN[C@H]12 | 13.7 |

## C5H10N2

| isomer | relative enthalpy (kcal/mol) |
| --- | --- |
| C/C=C/C=N\CN | 0.0 |
| C/C=C\C=N/CN | 2.0 |